Conformers, calculated (gas phase, atoms numbered as in the SMILES, hydrogens last, machine-learned potential, ±0.4 kJ/mol)

C=C[C@H]1C[C@H](P(C)C)C[C@]2(C)C[C@@H]2C1

conformer,shape,ΔE (kJ/mol)
1,C1-C2-C3-C4 116°; C4-C5-P6-C7 165°,0.0
2,C1-C2-C3-C4 114°; C4-C5-P6-C7 169°,5.6
3,C1-C2-C3-C4 -154°; C4-C5-P6-C7 -83°,8.7
4,C1-C2-C3-C4 114°; C4-C5-P6-C7 162°,11.9
5,C1-C2-C3-C4 -2°; C4-C5-P6-C7 162°,13.9

C=C[C@H]1C[C@H](P(C)C)C[C@@]2(C)C[C@H]2C1

conformer,shape,ΔE (kJ/mol)
1,C1-C2-C3-C4 117°; C4-C5-P6-C7 65°,0.0
2,C1-C2-C3-C4 -7°; C4-C5-P6-C7 65°,1.6
3,C1-C2-C3-C4 -112°; C4-C5-P6-C7 66°,2.0
4,C1-C2-C3-C4 114°; C4-C5-P6-C7 61°,4.1
5,C1-C2-C3-C4 116°; C4-C5-P6-C7 172°,7.0

C=C[C@H]1C[C@H](P(C)C)CC[C@H]1OC

conformer,shape,ΔE (kJ/mol)
1,C1-C2-C3-C4 13°; C4-C5-P6-C7 169°; C10-C11-O12-C13 -76°; C2 on C3 axial; P6 on C5 equatorial; O12 on C11 equatorial,0.0
2,C1-C2-C3-C4 -137°; C4-C5-P6-C7 71°; C10-C11-O12-C13 -175°; C2 on C3 axial; P6 on C5 equatorial; O12 on C11 equatorial,3.1
3,C1-C2-C3-C4 17°; C4-C5-P6-C7 180°; C10-C11-O12-C13 -169°; C2 on C3 axial; P6 on C5 equatorial; O12 on C11 equatorial,3.5
4,C1-C2-C3-C4 107°; C4-C5-P6-C7 58°; C10-C11-O12-C13 -172°; C2 on C3 axial; P6 on C5 equatorial; O12 on C11 equatorial,3.6
5,C1-C2-C3-C4 108°; C4-C5-P6-C7 179°; C10-C11-O12-C13 -172°; C2 on C3 axial; P6 on C5 equatorial; O12 on C11 equatorial,4.1

C=C[C@H]1C[C@H](P(C)C)CC[C@@H]1OC

conformer,shape,ΔE (kJ/mol)
1,C1-C2-C3-C4 13°; C4-C5-P6-C7 71°; C10-C11-O12-C13 69°; C2 on C3 axial; P6 on C5 equatorial; O12 on C11 axial,0.0
2,C1-C2-C3-C4 124°; C4-C5-P6-C7 169°; C10-C11-O12-C13 69°; C2 on C3 axial; P6 on C5 equatorial; O12 on C11 axial,0.2
3,C1-C2-C3-C4 14°; C4-C5-P6-C7 -45°; C10-C11-O12-C13 70°; C2 on C3 axial; P6 on C5 equatorial; O12 on C11 axial,3.2
4,C1-C2-C3-C4 12°; C4-C5-P6-C7 177°; C10-C11-O12-C13 67°; C2 on C3 axial; P6 on C5 equatorial; O12 on C11 axial,3.2
5,C1-C2-C3-C4 122°; C4-C5-P6-C7 167°; C10-C11-O12-C13 138°; C2 on C3 equatorial; P6 on C5 axial; O12 on C11 equatorial,4.0

C=C[C@H]1C[C@@H](P(C)C)CC[C@H]1OC

conformer,shape,ΔE (kJ/mol)
1,C1-C2-C3-C4 118°; C4-C5-P6-C7 -168°; C10-C11-O12-C13 -77°; C2 on C3 equatorial; P6 on C5 equatorial; O12 on C11 axial,0.0
2,C1-C2-C3-C4 116°; C4-C5-P6-C7 49°; C10-C11-O12-C13 -74°; C2 on C3 equatorial; P6 on C5 equatorial; O12 on C11 axial,2.8
3,C1-C2-C3-C4 117°; C4-C5-P6-C7 180°; C10-C11-O12-C13 -74°; C2 on C3 equatorial; P6 on C5 equatorial; O12 on C11 axial,3.5
4,C1-C2-C3-C4 4°; C4-C5-P6-C7 -169°; C10-C11-O12-C13 -75°; C2 on C3 equatorial; P6 on C5 equatorial; O12 on C11 axial,4.4
5,C1-C2-C3-C4 -124°; C4-C5-P6-C7 -168°; C10-C11-O12-C13 -78°; C2 on C3 equatorial; P6 on C5 equatorial; O12 on C11 axial,6.8

C=C[C@H]1C[C@H](S(=O)(=O)N[C@H]2CCCCS2)CC[C@H]1/C=N\O

conformer,shape,ΔE (kJ/mol)
1,C1-C2-C3-C4 11°; C4-C5-S6-O7 59°; C5-S6-N9-C10 -103°; S6-N9-C10-C11 73°; C17-C18-C19-N20 -157°; C2 on C3 axial; S6 on C5 equatorial; C19 on C18 equatorial; N9 on C10 axial,0.0
2,C1-C2-C3-C4 -1°; C4-C5-S6-O7 179°; C5-S6-N9-C10 89°; S6-N9-C10-C11 103°; C17-C18-C19-N20 -75°; C2 on C3 equatorial; S6 on C5 axial; C19 on C18 axial; N9 on C10 equatorial,8.8
3,C1-C2-C3-C4 117°; C4-C5-S6-O7 172°; C5-S6-N9-C10 -110°; S6-N9-C10-C11 146°; C17-C18-C19-N20 -78°; C2 on C3 equatorial; S6 on C5 axial; C19 on C18 axial; N9 on C10 equatorial,14.6
4,C1-C2-C3-C4 1°; C4-C5-S6-O7 170°; C5-S6-N9-C10 -107°; S6-N9-C10-C11 146°; C17-C18-C19-N20 -136°; C2 on C3 equatorial; S6 on C5 axial; C19 on C18 axial; N9 on C10 equatorial,16.8
5,C1-C2-C3-C4 118°; C4-C5-S6-O7 174°; C5-S6-N9-C10 -125°; S6-N9-C10-C11 82°; C17-C18-C19-N20 -78°; C2 on C3 equatorial; S6 on C5 axial; C19 on C18 axial; N9 on C10 equatorial,18.5